Geometry of C=C(C)[C@@H](CC#N)C(=O)O, C7H9NO2, calculated (gas phase, Å, at the energy minimum)

19
C=C(C)[C@@H](CC#N)C(=O)O
C 1.584 0.843 0.238
N -2.116 -0.341 -2.704
H -0.711 1.749 -0.812
H 1.089 -0.709 -1.117
H 3.204 0.676 1.147
H -0.636 0.867 1.894
H -1.686 -0.540 2.109
C -0.309 -0.728 0.485
C 0.556 0.021 -0.509
C -1.295 0.242 -2.137
O 2.617 0.090 0.651
H -1.976 0.593 0.793
C -1.198 0.092 1.372
C -0.253 0.963 -1.409
H -0.879 -2.605 1.241
H 0.404 1.452 -2.127
C -0.266 -2.059 0.539
O 1.497 2.022 0.465
H 0.375 -2.630 -0.118

Rotational constants (GHz): 1.813, 1.005, 0.828